## Conformers of O=S(=O)(N[C@@H]1CC[C@H]1NCc1ccccc1)c1ncncn1 (calculated, gas phase, atoms numbered as in the SMILES, hydrogens last, ±0.004 eV)

| conformer | shape | ΔE (eV) |
| --- | --- | --- |
| 1 | O1-S2-N4-C5 44°; S2-N4-C5-C6 -169°; C7-C8-N9-C10 -63°; C8-N9-C10-C11 173°; N9-C10-C11-C12 -83° | 0.000 |
| 2 | O1-S2-N4-C5 175°; S2-N4-C5-C6 -65°; C7-C8-N9-C10 -172°; C8-N9-C10-C11 -57°; N9-C10-C11-C12 -58° | 0.025 |
| 3 | O1-S2-N4-C5 170°; S2-N4-C5-C6 -174°; C7-C8-N9-C10 -73°; C8-N9-C10-C11 -65°; N9-C10-C11-C12 89° | 0.045 |
| 4 | O1-S2-N4-C5 177°; S2-N4-C5-C6 -79°; C7-C8-N9-C10 159°; C8-N9-C10-C11 63°; N9-C10-C11-C12 -137° | 0.073 |
| 5 | O1-S2-N4-C5 174°; S2-N4-C5-C6 -180°; C7-C8-N9-C10 -93°; C8-N9-C10-C11 -172°; N9-C10-C11-C12 140° | 0.074 |